# Geometry and vibrations (computed, isolated molecules, Å, at the energy minimum)

## C=C[C@H]1N[C@]2(C=O)[C@H]1CCN[C@]2(C)Sc1ccnc2ccccc12, C19H21N3OS

Harmonic vibrations (cm^-1): 20, 27, 50, 55, 67, 86, 116, 141, 147, 159, 179, 210, 228, 239, 256, 263, 278, 313, 317, 333, 355, 369, 405, 408, 415, 435, 446, 454, 476, 501, 528, 547, 556, 593, 606, 650, 662, 673, 684, 693, 730, 779, 802, 804, 824, 831, 842, 861, 882, 890, 895, 911, 947, 964, 976, 979, 988, 996, 999, 1007, 1022, 1028, 1037, 1043, 1066, 1074, 1101, 1111, 1135, 1151, 1153, 1162, 1181, 1202, 1214, 1220, 1225, 1234, 1240, 1270, 1275, 1283, 1300, 1313, 1317, 1345, 1354, 1390, 1391, 1396, 1400, 1404, 1411, 1414, 1447, 1472, 1482, 1492, 1496, 1507, 1513, 1527, 1535, 1605, 1609, 1659, 1690, 1766, 2956, 3015, 3029, 3042, 3056, 3062, 3066, 3117, 3124, 3134, 3142, 3158, 3167, 3184, 3196, 3206, 3207, 3212, 3236, 3508, 3543
Zero-point energy: 968 kJ/mol
Entropy at 298.15 K (vibrations below 60 cm^-1 counted as 60): 627.0 J/(mol K)
Rotational constants (GHz): 0.463, 0.138, 0.129

45
C=C[C@H]1N[C@]2(C=O)[C@H]1CCN[C@]2(C)Sc1ccnc2ccccc12 C19H21N3OS
H -2.606 -2.566 5.315
H 1.283 -3.391 -0.639
C 0.972 -1.058 2.547
N -1.456 -1.990 0.962
H 1.192 -1.607 -2.059
C -1.270 3.649 -4.198
C -0.083 -2.029 0.462
C -1.980 2.581 -3.607
H -1.781 -1.099 3.541
C 1.240 2.565 -0.023
H 1.133 -3.136 1.983
S -0.704 0.650 0.276
H -2.111 -2.506 0.386
C 0.114 1.984 -0.557
C 0.424 -2.311 1.903
H -1.620 4.076 -5.127
C 0.219 -3.244 -0.389
H -2.870 2.201 -4.088
H 0.422 4.960 -4.022
C 1.874 3.628 -0.704
C 0.491 -0.754 -0.202
H -2.092 1.211 -1.969
N 1.840 -0.631 0.259
H -1.181 -3.771 2.147
H -0.494 -1.047 -2.103
H 3.035 -1.001 1.914
C 2.100 -0.481 1.696
H 0.178 -0.320 2.633
H 2.242 0.568 1.970
H 0.831 0.114 -2.156
C 0.504 -0.831 -1.725
H 1.342 -1.267 3.551
N 1.453 4.132 -1.839
H -2.096 -4.047 4.334
O -0.624 -4.036 -0.734
H 2.765 4.074 -0.279
C 0.323 3.591 -2.379
C -1.696 -2.176 3.453
H 2.349 0.053 -0.284
C -1.053 -2.687 2.212
C -2.157 -2.969 4.419
H 1.630 2.233 0.928
C -0.143 4.143 -3.597
C -1.551 2.025 -2.429
C -0.389 2.514 -1.784

## C=C[C@H]1N[C@]2(C=O)[C@H]1CCN[C@@]2(C)Sc1ccnc2ccccc12, C19H21N3OS

Harmonic vibrations (cm^-1): 18, 34, 51, 63, 80, 91, 112, 146, 155, 172, 178, 196, 213, 244, 258, 269, 307, 312, 331, 342, 355, 369, 413, 420, 438, 444, 474, 475, 479, 511, 527, 548, 566, 580, 599, 630, 652, 678, 683, 712, 744, 778, 797, 802, 825, 833, 836, 867, 878, 890, 896, 935, 939, 956, 984, 987, 989, 993, 997, 1006, 1018, 1036, 1038, 1061, 1074, 1076, 1094, 1116, 1126, 1133, 1153, 1156, 1160, 1169, 1196, 1220, 1222, 1236, 1240, 1265, 1273, 1284, 1314, 1315, 1319, 1353, 1377, 1389, 1398, 1403, 1404, 1406, 1409, 1414, 1447, 1448, 1479, 1489, 1492, 1500, 1502, 1509, 1534, 1603, 1610, 1660, 1690, 1761, 2964, 2966, 3001, 3046, 3054, 3070, 3097, 3114, 3129, 3140, 3145, 3157, 3164, 3185, 3198, 3206, 3212, 3218, 3248, 3487, 3539
Zero-point energy: 969 kJ/mol
Entropy at 298.15 K (vibrations below 60 cm^-1 counted as 60): 621.7 J/(mol K)
Rotational constants (GHz): 0.485, 0.143, 0.124

45
C=C[C@H]1N[C@]2(C=O)[C@H]1CCN[C@@]2(C)Sc1ccnc2ccccc12 C19H21N3OS
C 0.614 3.978 1.640
C 0.854 2.957 0.758
H -2.243 -5.187 2.558
H -0.784 3.644 -4.171
C 0.196 2.252 -2.843
H 1.404 2.080 1.064
C -1.218 -0.435 -1.512
C -0.080 5.136 1.225
H 2.107 -2.652 0.867
H 2.397 -1.921 -1.534
H -0.861 0.833 0.739
C 0.411 3.043 -0.585
H 0.966 3.902 2.660
H 1.425 0.082 1.621
H -2.423 -3.971 1.165
C -1.787 -4.591 1.781
H -1.025 6.136 -0.424
H -0.890 -0.706 -2.514
O 1.055 -3.033 -2.532
H 0.166 -5.234 2.200
S 1.413 0.488 -1.167
H -1.613 0.579 -1.538
H 0.054 0.189 2.736
C 0.432 -0.327 1.855
H -0.456 -2.181 2.386
N -0.513 -0.116 0.770
C 0.614 2.018 -1.554
C 1.374 -2.323 -1.609
N -0.689 4.421 -2.287
C -0.471 -4.614 1.579
H 0.863 -4.510 -0.066
C 0.533 -1.818 2.113
H -0.839 -3.438 -1.265
C -0.448 3.467 -3.156
C -0.261 4.223 -1.008
N -0.644 -3.010 -0.365
C 1.022 -2.549 0.869
C -0.075 -0.538 -0.519
H -0.267 5.931 1.933
C 0.425 -2.001 -0.458
H -2.006 -1.111 -1.186
H 0.348 1.506 -3.610
C -0.504 5.257 -0.072
C 0.218 -3.837 0.511
H 1.207 -2.019 2.947

## C=C[C@H]1N[C@]23[C@H](C[C@@H]2C(F)F)OCN[C@@H]3[C@@H]1B(O)O, C11H17BF2N2O3

Harmonic vibrations (cm^-1): 30, 58, 68, 78, 96, 116, 132, 148, 198, 211, 224, 244, 274, 326, 333, 341, 370, 407, 445, 459, 507, 511, 530, 543, 562, 579, 606, 636, 669, 678, 708, 767, 799, 818, 828, 862, 894, 920, 922, 952, 955, 966, 993, 999, 1003, 1010, 1021, 1033, 1042, 1045, 1069, 1075, 1118, 1126, 1155, 1157, 1166, 1177, 1180, 1197, 1218, 1232, 1242, 1266, 1273, 1288, 1309, 1314, 1326, 1347, 1362, 1375, 1386, 1394, 1408, 1416, 1425, 1429, 1436, 1456, 1459, 1484, 1492, 1537, 1690, 2959, 3014, 3023, 3056, 3086, 3090, 3102, 3123, 3134, 3134, 3146, 3158, 3251, 3504, 3530, 3589, 3892
Zero-point energy: 776 kJ/mol
Entropy at 298.15 K (vibrations below 60 cm^-1 counted as 60): 547.1 J/(mol K)
Rotational constants (GHz): 0.419, 0.365, 0.334

36
C=C[C@H]1N[C@]23[C@H](C[C@@H]2C(F)F)OCN[C@@H]3[C@@H]1B(O)O C11H17BF2N2O3
H 2.268 1.771 0.825
H -0.926 -0.087 1.945
C 0.391 -1.084 -1.515
C 0.396 -1.701 1.975
C 1.251 1.527 1.117
C 1.904 -0.307 -3.374
H -1.657 -2.914 -1.345
H 0.240 -1.547 -3.656
N -1.505 1.736 0.100
C -0.980 -0.365 -1.298
H 0.644 1.319 3.273
H -1.904 2.367 -0.582
C -0.507 0.909 -0.590
N 1.326 -0.417 -0.587
H 1.994 0.295 2.761
H 0.298 -2.149 -1.263
H 2.159 -0.284 -4.423
C 0.130 -0.245 1.729
H -2.698 0.334 0.441
C 0.562 0.379 0.343
H 2.522 0.240 -2.677
C -0.882 2.539 1.167
F 1.724 -1.997 1.801
O -2.939 -0.608 0.359
F 0.110 -2.002 3.268
C 0.850 -0.999 -2.944
B -2.092 -1.200 -0.512
C 1.063 0.759 2.442
H -1.336 3.525 1.181
H 0.046 1.521 -1.309
H -0.175 -2.376 1.337
O -2.256 -2.545 -0.697
O 0.505 2.736 0.998
H -1.408 -0.117 -2.275
H -1.071 2.056 2.127
H 1.952 -1.070 -0.141